**Calculated reaction enthalpies from bond strengths (isolated molecules, 298.15 K, bond dissociation enthalpies in kcal/mol, machine-learned potential, ±0.6 kcal/mol)**

C=CC(CO)NC=CS(C)(=O)=O + C (methane) -> CC=CS(C)(=O)=O + C=CC(N)CO; broken C-N in C=CC(CO)NC=CS(C)(=O)=O 105.9, C-H in C (methane) 104.7; formed C-C in CC=CS(C)(=O)=O 103.0, N-H in C=CC(N)CO 101.0; ΔH 210.6 - 204.0 = 6.6 kcal/mol